Bond dissociation enthalpy by substituent, computed (isolated molecules, 298.15 K, from a machine-learned potential, ±0.03 eV)

substituent	molecule	product	bond dissociation enthalpy (eV)
cyclopropyl	NCC(NC(=O)c1ccccc1)C1CC1	NC[C](NC(=O)c1ccccc1)C1CC1 + [H]	4.082
mercapto	NCC(S)NC(=O)c1ccccc1	NC[C](S)NC(=O)c1ccccc1 + [H]	3.965
phenyl	NCC(NC(=O)c1ccccc1)c1ccccc1	NC[C](NC(=O)c1ccccc1)c1ccccc1 + [H]	3.789
bromo	NCC(Br)NC(=O)c1ccccc1	NC[C](Br)NC(=O)c1ccccc1 + [H]	4.261
formyl	NCC(C=O)NC(=O)c1ccccc1	NC[C](C=O)NC(=O)c1ccccc1 + [H]	3.457
trifluoromethyl	NCC(NC(=O)c1ccccc1)C(F)(F)F	NC[C](NC(=O)c1ccccc1)C(F)(F)F + [H]	4.154
aminomethyl	NCC(CN)NC(=O)c1ccccc1	NC[C](CN)NC(=O)c1ccccc1 + [H]	4.054
dimethylamino	CN(C)C(CN)NC(=O)c1ccccc1	CN(C)[C](CN)NC(=O)c1ccccc1 + [H]	4.025
carboxy	NCC(NC(=O)c1ccccc1)C(=O)O	NC[C](NC(=O)c1ccccc1)C(=O)O + [H]	3.888
ethynyl	C#CC(CN)NC(=O)c1ccccc1	C#C[C](CN)NC(=O)c1ccccc1 + [H]	3.664
methoxycarbonyl	COC(=O)C(CN)NC(=O)c1ccccc1	COC(=O)[C](CN)NC(=O)c1ccccc1 + [H]	3.684
methylthio	CSC(CN)NC(=O)c1ccccc1	CS[C](CN)NC(=O)c1ccccc1 + [H]	3.944
nitro	NCC(NC(=O)c1ccccc1)[N+](=O)[O-]	NC[C](NC(=O)c1ccccc1)[N+](=O)[O-] + [H]	3.902
methylsulfonyl	CS(=O)(=O)C(CN)NC(=O)c1ccccc1	CS(=O)(=O)[C](CN)NC(=O)c1ccccc1 + [H]	4.112
acetamido	CC(=O)NC(CN)NC(=O)c1ccccc1	CC(=O)N[C](CN)NC(=O)c1ccccc1 + [H]	3.812
carbamoyl	NCC(NC(=O)c1ccccc1)C(N)=O	NC[C](NC(=O)c1ccccc1)C(N)=O + [H]	3.836
amino	NCC(N)NC(=O)c1ccccc1	NC[C](N)NC(=O)c1ccccc1 + [H]	3.932
isopropyl	CC(C)C(CN)NC(=O)c1ccccc1	CC(C)[C](CN)NC(=O)c1ccccc1 + [H]	4.055
methyl	CC(CN)NC(=O)c1ccccc1	C[C](CN)NC(=O)c1ccccc1 + [H]	4.028
hydroxymethyl	NCC(CO)NC(=O)c1ccccc1	NC[C](CO)NC(=O)c1ccccc1 + [H]	3.996